Bonds broken and formed (computed, isolated molecules, 298.15 K, bond dissociation enthalpies in kJ/mol, from a machine-learned potential, ±1.9 kJ/mol)

O=NOCC(F)F + hydrogen fluoride, F -> fluoroform, FC(F)F + methyl nitrite, CON=O
Broken: C-C in O=NOCC(F)F 378, F-H in hydrogen fluoride, F 570
Formed: C-F in fluoroform, FC(F)F 534, C-H in methyl nitrite, CON=O 407
ΔH = 948 - 941 = 7 kJ/mol

O=C(O)CC(=O)S + chloromethane, CCl -> acetic acid, CC(=O)O + O=C(S)CCl
Broken: C-C in O=C(O)CC(=O)S 352, C-Cl in chloromethane, CCl 350
Formed: C-C in acetic acid, CC(=O)O 392, C-Cl in O=C(S)CCl 318
ΔH = 702 - 710 = -8 kJ/mol

OCCNCCO + methane, C -> COCCNCCO + hydrogen, [H][H]
Broken: O-H in OCCNCCO 441, C-H in methane, C 438
Formed: O-C in COCCNCCO 348, H-H in hydrogen, [H][H] 435
ΔH = 879 - 783 = 96 kJ/mol

NC(=O)CC(N)=S + hydrogen sulfide, S -> NS + NC(=S)CC=O
Broken: N-C in NC(=O)CC(N)=S 426, S-H in hydrogen sulfide, S 380
Formed: N-S in NS 279, C-H in NC(=S)CC=O 377
ΔH = 806 - 656 = 150 kJ/mol

Fc1nnn(C(F)F)n1 + hydrogen sulfide, S -> FC(F)S + Fc1nn[nH]n1
Broken: C-N in Fc1nnn(C(F)F)n1 408, S-H in hydrogen sulfide, S 380
Formed: C-S in FC(F)S 316, N-H in Fc1nn[nH]n1 459
ΔH = 788 - 775 = 13 kJ/mol